## Bonds broken and formed (calculated, gas phase, 298.15 K, bond dissociation enthalpies in kcal/mol, from a machine-learned potential, ±0.6 kcal/mol)

O=[N+]([O-])c1cc(Br)ccn1 + hydrogen sulfide, S -> Sc1cc(Br)ccn1 + O=[NH+][O-]; broken C-N in O=[N+]([O-])c1cc(Br)ccn1 65.1, S-H in hydrogen sulfide, S 90.9; formed C-S in Sc1cc(Br)ccn1 84.9, N-H in O=[NH+][O-] 70.4; ΔH 156.0 - 155.3 = 0.7 kcal/mol

C=CCNc1cccc(N(C)C)c1 + hydrogen bromide, Br -> C=CCBr + CN(C)c1cccc(N)c1; broken C-N in C=CCNc1cccc(N(C)C)c1 58.3, Br-H in hydrogen bromide, Br 87.2; formed C-Br in C=CCBr 56.1, N-H in CN(C)c1cccc(N)c1 90.6; ΔH 145.5 - 146.7 = -1.2 kcal/mol